Reaction enthalpies from bond strengths, computed (gas phase, 298.15 K, bond dissociation enthalpies in kJ/mol, from a machine-learned potential, ±2 kJ/mol)

CC(C)CC=CCBr + methane, C → CC=CCBr + isobutane, CC(C)C; broken C-C in CC(C)CC=CCBr 429.2, C-H in methane, C 438.0; formed C-C in CC=CCBr 429.6, C-H in isobutane, CC(C)C 425.8; ΔH 867.2 - 855.4 = 11.8 kJ/mol